**Tautomers, computed (gas phase, 298.15 K, from a machine-learned potential, ±0.5 kcal/mol)**

| tautomer A | tautomer B | ΔH (A to B) (kcal/mol) | ΔG (A to B) (kcal/mol) |
| --- | --- | --- | --- |
| CC(=O)OC(=N)CC(=O)O | CC(=O)OC(=N)C=C(O)O | 8.2 | 8.9 |
| CC(=O)OC(=N)CC(=O)O | CC(=O)OC(N)=CC(=O)O | -2.8 | -2.3 |
| CC(=O)OC(=N)CC(=O)O | C=C(O)OC(=N)CC(=O)O | 20.6 | 21.3 |
| CC(=O)OC(=N)CC(=O)O | C=C(O)OC(=N)C=C(O)O | 32.0 | 33.0 |